# Vibrations, computed (gas phase, harmonic)

## CC(=O)N/C=C\C(=O)C[SiH3], C6H11NO2Si

Frequencies (harmonic, cm-1): 30, 38, 42, 92, 106, 126, 140, 182, 259, 316, 396, 440, 488, 528, 570, 591, 634, 646, 750, 772, 796, 835, 850, 903, 938, 964, 969, 993, 1008, 1020, 1060, 1083, 1150, 1169, 1232, 1242, 1286, 1403, 1428, 1448, 1479, 1495, 1522, 1642, 1704, 1778, 2257, 2262, 2273, 3057, 3057, 3126, 3135, 3166, 3204, 3219, 3497
Zero-point energy: 101.2 kcal/mol
Entropy at 298.15 K (vibrations below 60 cm^-1 counted as 60): 461.8 J/(mol K)
Rotational constants (GHz): 3.030, 0.431, 0.408

## C#CC/C=C/N(C)CS(C)(=O)=O, C8H13NO2S

Frequencies (harmonic, cm-1): 26, 34, 69, 93, 136, 180, 195, 218, 221, 251, 273, 286, 326, 340, 350, 374, 447, 466, 492, 540, 620, 645, 652, 677, 780, 801, 865, 920, 935, 955, 966, 970, 993, 1100, 1114, 1154, 1165, 1200, 1221, 1281, 1314, 1325, 1338, 1355, 1372, 1403, 1408, 1445, 1461, 1462, 1472, 1477, 1491, 1524, 1718, 2173, 3023, 3035, 3053, 3057, 3077, 3093, 3122, 3146, 3148, 3164, 3172, 3194, 3463
Zero-point energy: 127.0 kcal/mol
Entropy at 298.15 K (vibrations below 60 cm^-1 counted as 60): 489.2 J/(mol K)
Rotational constants (GHz): 1.394, 0.422, 0.373

## C#CC/C=C\N(C)CS(C)(=O)=O, C8H13NO2S

Frequencies (harmonic, cm-1): 28, 62, 63, 100, 144, 161, 183, 191, 210, 225, 260, 303, 331, 341, 375, 419, 442, 464, 525, 575, 646, 651, 655, 676, 766, 775, 858, 917, 928, 962, 970, 974, 992, 1042, 1100, 1150, 1162, 1182, 1218, 1272, 1316, 1323, 1331, 1354, 1372, 1378, 1439, 1447, 1457, 1462, 1478, 1485, 1498, 1520, 1705, 2170, 3032, 3045, 3060, 3065, 3089, 3108, 3126, 3139, 3141, 3166, 3181, 3196, 3458
Zero-point energy: 127.0 kcal/mol
Entropy at 298.15 K (vibrations below 60 cm^-1 counted as 60): 488.3 J/(mol K)
Rotational constants (GHz): 1.074, 0.691, 0.498

## FC(F)(S)C(F)(F)c1cscn1, C5H3F4NS2

Frequencies (harmonic, cm-1): 38, 64, 105, 168, 202, 241, 292, 299, 316, 345, 355, 427, 437, 486, 521, 604, 634, 660, 718, 774, 819, 847, 886, 901, 935, 1012, 1077, 1119, 1157, 1172, 1211, 1279, 1290, 1376, 1459, 1563, 2653, 3237, 3275
Zero-point energy: 50.0 kcal/mol
Entropy at 298.15 K (vibrations below 60 cm^-1 counted as 60): 436.8 J/(mol K)
Rotational constants (GHz): 1.322, 0.510, 0.453